## Conformers, calculated (gas phase, atoms numbered as in the SMILES, hydrogens last, ±0.004 eV)

### FC(F)[C@]1(S)CCC[C@H](CC[C@]23CCSCC[C@H]2C3)S1

conformer,shape,energy above the lowest (eV)
1,F1-C2-C4-S5 179°; C2-C4-S5-H22 88°; C8-C9-C10-C11 74°; C9-C10-C11-C12 62°; C10-C11-C12-C13 56°; C2 on C4 equatorial; S5 on C4 axial; C10 on C9 equatorial,0.000
2,F1-C2-C4-S5 60°; C2-C4-S5-H22 64°; C8-C9-C10-C11 65°; C9-C10-C11-C12 176°; C10-C11-C12-C13 -70°; C2 on C4 equatorial; S5 on C4 axial; C10 on C9 equatorial,0.120
3,F1-C2-C4-S5 61°; C2-C4-S5-H22 -73°; C8-C9-C10-C11 171°; C9-C10-C11-C12 -178°; C10-C11-C12-C13 -69°; C2 on C4 equatorial; S5 on C4 axial; C10 on C9 equatorial,0.128
4,F1-C2-C4-S5 -178°; C2-C4-S5-H22 -72°; C8-C9-C10-C11 176°; C9-C10-C11-C12 -173°; C10-C11-C12-C13 72°; C2 on C4 equatorial; S5 on C4 axial; C10 on C9 equatorial,0.154
5,F1-C2-C4-S5 65°; C2-C4-S5-H22 -72°; C8-C9-C10-C11 64°; C9-C10-C11-C12 177°; C10-C11-C12-C13 -73°; C2 on C4 equatorial; S5 on C4 axial; C10 on C9 equatorial,0.184

### FC(F)[C@]1(S)CCC[C@H](CC[C@@]23CCSCC[C@@H]2C3)S1

conformer,shape,energy above the lowest (eV)
1,F1-C2-C4-S5 175°; C2-C4-S5-H22 65°; C8-C9-C10-C11 68°; C9-C10-C11-C12 179°; C10-C11-C12-C13 -67°; C2 on C4 equatorial; S5 on C4 axial; C10 on C9 equatorial,0.000
2,F1-C2-C4-S5 176°; C2-C4-S5-H22 64°; C8-C9-C10-C11 -61°; C9-C10-C11-C12 -176°; C10-C11-C12-C13 -68°; C2 on C4 equatorial; S5 on C4 axial; C10 on C9 equatorial,0.006
3,F1-C2-C4-S5 65°; C2-C4-S5-H22 -72°; C8-C9-C10-C11 173°; C9-C10-C11-C12 -175°; C10-C11-C12-C13 -64°; C2 on C4 equatorial; S5 on C4 axial; C10 on C9 equatorial,0.035
4,F1-C2-C4-S5 -178°; C2-C4-S5-H22 -73°; C8-C9-C10-C11 -51°; C9-C10-C11-C12 -70°; C10-C11-C12-C13 101°; C2 on C4 equatorial; S5 on C4 axial; C10 on C9 equatorial,0.050
5,F1-C2-C4-S5 63°; C2-C4-S5-H22 71°; C8-C9-C10-C11 171°; C9-C10-C11-C12 -58°; C10-C11-C12-C13 93°; C2 on C4 equatorial; S5 on C4 axial; C10 on C9 equatorial,0.073

### C=C(CO/C=C\S(C)(=O)=O)c1ccc(F)cc1

conformer,shape,energy above the lowest (eV)
1,C1-C2-C3-O4 -112°; C2-C3-O4-C5 65°; C3-O4-C5-C6 -169°; C5-C6-S7-C8 -66°; C1-C2-C11-C12 -36°,0.000
2,C1-C2-C3-O4 105°; C2-C3-O4-C5 -175°; C3-O4-C5-C6 -159°; C5-C6-S7-C8 -64°; C1-C2-C11-C12 -150°,0.025
3,C1-C2-C3-O4 132°; C2-C3-O4-C5 -170°; C3-O4-C5-C6 -146°; C5-C6-S7-C8 -61°; C1-C2-C11-C12 -24°,0.032
4,C1-C2-C3-O4 -133°; C2-C3-O4-C5 52°; C3-O4-C5-C6 -168°; C5-C6-S7-C8 -65°; C1-C2-C11-C12 -165°,0.047

### Cc1cccc(NC(=O)CCO)c1

conformer,shape,energy above the lowest (eV)
1,C5-C6-N7-C8 175°; C6-N7-C8-O9 3°; N7-C8-C10-C11 -171°; C8-C10-C11-O12 -64°; C10-C11-O12-H25 64°; hydrogen bond O12-H···O9 2.09 Å,0.000
2,C5-C6-N7-C8 -5°; C6-N7-C8-O9 3°; N7-C8-C10-C11 -171°; C8-C10-C11-O12 -64°; C10-C11-O12-H25 63°; hydrogen bond O12-H···O9 2.08 Å,0.006
3,C5-C6-N7-C8 -177°; C6-N7-C8-O9 0°; N7-C8-C10-C11 45°; C8-C10-C11-O12 -73°; C10-C11-O12-H25 177°; hydrogen bond N7-H···O12 1.99 Å,0.042
4,C5-C6-N7-C8 -3°; C6-N7-C8-O9 0°; N7-C8-C10-C11 -46°; C8-C10-C11-O12 73°; C10-C11-O12-H25 -176°; hydrogen bond N7-H···O12 1.99 Å,0.048
5,C5-C6-N7-C8 -3°; C6-N7-C8-O9 0°; N7-C8-C10-C11 -45°; C8-C10-C11-O12 73°; C10-C11-O12-H25 -176°; hydrogen bond N7-H···O12 1.99 Å,0.050

### CS/C=C(/C)Oc1ccccc1

conformer,shape,energy above the lowest (eV)
1,C1-S2-C3-C4 -168°; C3-C4-O6-C7 112°; C4-O6-C7-C8 161°,0.000
2,C1-S2-C3-C4 -174°; C3-C4-O6-C7 115°; C4-O6-C7-C8 159°,0.001
3,C1-S2-C3-C4 -52°; C3-C4-O6-C7 -115°; C4-O6-C7-C8 28°,0.040

### CS/C=C(\C)Oc1ccccc1

conformer,shape,energy above the lowest (eV)
1,C1-S2-C3-C4 -139°; C3-C4-O6-C7 -118°; C4-O6-C7-C8 25°,0.000
2,C1-S2-C3-C4 -137°; C3-C4-O6-C7 116°; C4-O6-C7-C8 -27°,0.002
3,C1-S2-C3-C4 179°; C3-C4-O6-C7 113°; C4-O6-C7-C8 162°,0.027